Distorted molecules: computed forces (kcal/mol/Å, ±0.2) and positions (Å); atoms in the order of the SMILES, hydrogens last

# C=C[C@@H](OC(=O)CS(C)(=O)=O)C1CCC1

Energy above the relaxed shape: 51.9 kcal/mol

atom Fx Fy Fz x y z
C1 0.2 -5.7 1.4 -0.825 -2.903 2.541
C2 -40.4 -7.7 33.2 -0.607 -2.549 1.276
C3 -88.4 -46.4 12.0 -0.439 -1.130 0.848
O4 176.2 127.8 -25.9 0.584 -1.383 0.042
C5 -19.2 -17.7 -3.8 1.575 0.008 0.294
O6 -7.3 -53.6 -29.4 1.359 0.901 1.077
C7 -8.6 -12.3 0.8 2.776 -0.012 -0.617
S8 -3.6 3.3 -9.2 2.608 1.198 -1.925
C9 0.7 -1.2 0.7 2.724 2.749 -1.097
O10 3.1 0.2 2.1 1.286 1.069 -2.463
O11 -1.7 -1.0 4.1 3.753 1.045 -2.772
C12 -22.3 4.6 13.9 -1.548 -0.662 -0.063
C13 -0.7 2.7 -3.6 -2.957 -0.512 0.550
C14 0.0 0.4 0.9 -3.152 0.734 -0.344
C15 -0.2 -0.3 -1.2 -1.615 0.830 -0.466
H16 -1.3 0.1 0.1 -0.850 -2.165 3.332
H17 2.8 -1.0 1.8 -0.985 -3.935 2.816
H18 -0.5 2.2 -0.3 -0.580 -3.293 0.489
H19 13.5 3.2 -1.9 -0.353 -0.473 1.713
H20 -0.8 -0.6 1.7 3.682 0.223 -0.063
H21 -0.9 -0.4 0.6 2.880 -0.960 -1.139
H22 -0.4 0.1 0.0 2.555 3.497 -1.868
H23 -0.7 1.2 -0.2 1.961 2.798 -0.327
H24 0.5 0.1 0.2 3.720 2.852 -0.678
H25 1.2 -0.2 1.9 -1.580 -1.297 -0.950
H26 -0.6 -0.3 0.1 -3.651 -1.342 0.448
H27 0.0 -0.1 0.5 -2.888 -0.231 1.602
H28 -0.4 0.8 -0.3 -3.683 1.582 0.079
H29 0.0 0.0 -0.4 -3.607 0.466 -1.296
H30 -0.3 0.8 0.5 -1.197 1.455 0.323
H31 -0.1 0.7 -0.6 -1.179 1.114 -1.419

# C=C/C=C(\C(=O)Br)c1ccco1

Energy above the relaxed shape: 144.0 kcal/mol

atom Fx Fy Fz x y z
C1 -28.6 8.7 -15.4 2.308 -1.066 2.802
C2 57.7 6.1 -56.3 2.062 -0.495 1.604
C3 7.6 45.4 -55.8 0.722 -0.453 1.015
C4 -2.1 -6.9 5.5 0.380 0.122 -0.228
C5 -416.0 185.0 151.8 1.618 0.675 -1.153
O6 385.1 -243.1 -113.2 2.457 0.100 -1.375
Br7 0.1 37.0 -12.3 1.303 2.487 -1.634
C8 237.8 -77.1 333.1 -1.086 0.228 -0.869
C9 -222.8 -21.9 -10.8 -1.382 0.586 -1.977
C10 -126.5 92.1 -278.5 -2.815 0.352 -1.625
C11 -54.9 -26.2 38.9 -3.109 0.102 -0.421
O12 119.9 -0.7 12.4 -2.000 -0.059 0.194
H13 9.5 -6.5 15.9 3.326 -1.094 3.104
H14 23.9 7.8 -9.4 1.459 -1.458 3.412
H15 -70.6 -20.8 56.7 3.054 -0.155 0.868
H16 -19.3 -7.1 0.7 -0.026 -0.755 1.710
H17 81.8 49.7 -134.3 -0.812 0.878 -2.666
H18 55.1 -22.1 64.2 -3.686 0.616 -2.518
H19 -37.7 0.7 6.7 -3.940 -0.190 0.130

# C=CC1=C[C@@H]1S(C)(=O)=O

Energy above the relaxed shape: 12.4 kcal/mol

atom Fx Fy Fz x y z
C1 -0.6 -0.2 -1.3 -0.371 0.638 2.800
C2 0.5 0.3 0.9 -1.421 0.292 2.044
C3 -0.7 -0.4 -0.2 -1.310 0.234 0.615
C4 0.6 0.4 0.8 -1.725 -0.020 -0.589
C5 0.4 -0.3 -0.3 -0.342 0.537 -0.482
S6 1.2 6.8 -0.1 1.068 -0.528 -0.606
C7 15.5 76.5 -23.7 1.456 -0.539 -2.330
O8 0.2 -1.0 -1.2 0.663 -1.853 -0.232
O9 -0.3 -1.1 0.5 2.156 0.116 0.078
H10 -0.1 0.0 0.2 0.582 0.872 2.344
H11 -0.1 0.0 0.6 -0.447 0.674 3.875
H12 0.3 0.0 -0.2 -2.374 0.032 2.484
H13 -0.3 -0.1 -0.4 -2.474 -0.360 -1.275
H14 0.0 -0.3 0.0 -0.092 1.561 -0.752
H15 -19.0 -87.6 27.6 1.719 0.678 -2.717
H16 2.1 3.3 -1.5 2.338 -1.166 -2.438
H17 0.3 3.7 -1.7 0.619 -0.962 -2.880

# N#CC/C=N/OC(=O)CCC(=O)O

Energy above the relaxed shape: 11.9 kcal/mol

atom Fx Fy Fz x y z
N1 1.1 10.8 -11.2 -3.245 3.470 -3.719
C2 -7.5 -24.2 33.6 -3.150 2.466 -3.166
C3 58.1 -0.7 -91.3 -3.059 1.221 -2.331
C4 -59.7 2.2 -27.3 -1.590 1.017 -1.945
N5 -1.9 -7.0 63.8 -1.379 0.795 -0.748
O6 18.8 -6.3 -8.9 -0.027 0.627 -0.505
C7 -6.3 27.8 -15.4 0.287 0.138 0.743
O8 -30.6 -15.3 22.4 -0.493 -0.134 1.579
C9 35.3 8.4 43.6 1.738 0.171 0.912
C10 -57.5 14.2 4.0 2.201 -0.736 2.074
C11 24.5 19.5 29.5 1.854 -2.180 1.773
O12 -13.8 -8.7 -30.0 1.497 -2.613 0.729
O13 -5.5 -29.3 -2.5 2.091 -2.948 2.845
H14 6.2 9.1 14.8 -3.374 0.404 -3.027
H15 -37.0 7.1 51.2 -3.671 1.216 -1.518
H16 27.2 3.5 -27.1 -0.851 0.986 -2.681
H17 19.4 -14.8 -37.1 2.197 -0.099 0.020
H18 -11.5 -8.8 0.1 2.089 1.205 1.100
H19 10.1 -9.3 -19.9 1.652 -0.432 3.008
H20 26.5 0.1 -1.2 3.226 -0.635 2.311
H21 3.9 21.8 8.9 1.906 -3.875 2.554

# CC(=O)C[C@@H]1CC[C@H]1CC#N

Energy above the relaxed shape: 37.5 kcal/mol

atom Fx Fy Fz x y z
C1 -5.0 -16.0 3.4 -0.377 -2.159 2.789
C2 -15.1 8.9 23.1 -0.039 -1.505 1.450
O3 8.9 -10.4 -19.1 0.398 -2.148 0.539
C4 -5.3 -38.3 14.3 -0.252 0.014 1.369
C5 27.5 -41.4 -64.1 0.288 0.644 0.164
C6 -96.2 -4.0 -65.4 0.124 2.112 0.011
C7 -31.9 4.2 71.5 -0.177 1.904 -1.620
C8 29.7 67.2 100.4 -0.469 0.431 -1.293
C9 36.4 -149.3 -21.9 0.003 -0.553 -2.162
C10 -133.7 2.8 30.1 1.434 -0.563 -2.457
N11 141.6 20.8 -33.5 2.482 -0.317 -2.730
H12 -4.6 44.4 3.6 -0.303 -3.305 2.711
H13 15.7 -11.3 -9.2 -1.376 -1.812 3.157
H14 -3.7 -7.7 -6.3 0.338 -1.774 3.538
H15 -10.0 2.6 3.9 -1.309 0.206 1.486
H16 3.3 13.3 12.9 0.246 0.372 2.252
H17 -25.8 22.5 5.1 1.349 0.248 0.006
H18 63.6 52.6 20.9 0.918 2.681 0.227
H19 29.5 -15.9 -6.3 -0.834 2.535 0.459
H20 11.7 -7.0 2.5 -0.984 2.514 -2.059
H21 37.3 10.9 -26.4 0.721 1.943 -2.136
H22 -52.1 -6.8 1.4 -1.445 0.276 -0.991
H23 -7.1 56.5 -11.4 -0.119 -1.681 -1.767
H24 -14.6 1.4 -29.5 -0.500 -0.546 -3.088

# CC(=O)NC(=S)N[Si](C)(C)C

Energy above the relaxed shape: 35.1 kcal/mol

atom Fx Fy Fz x y z
C1 -41.4 -33.0 -110.3 4.164 1.306 -0.021
C2 50.2 69.6 196.3 2.719 0.846 0.064
O3 4.7 -22.9 -68.8 2.252 0.943 1.268
N4 18.2 -1.8 -143.5 2.046 0.544 -0.973
C5 -35.8 -7.0 -26.6 0.742 0.141 -1.060
S6 5.2 0.1 -2.2 0.124 -0.162 -2.580
N7 19.8 10.4 38.9 0.036 0.057 0.047
Si8 7.4 -24.3 -19.3 -1.616 -0.476 0.256
C9 -37.6 -8.1 7.9 -2.753 0.661 -0.614
C10 -69.6 8.5 -36.1 -1.755 -2.231 -0.336
C11 -75.9 55.4 20.5 -1.831 -0.475 2.054
H12 9.9 0.5 6.8 4.237 1.693 -1.059
H13 19.0 -26.8 6.5 4.805 0.473 -0.026
H14 4.0 42.2 52.5 4.523 2.043 0.578
H15 -32.5 -19.0 68.9 2.502 0.726 -1.974
H16 -4.2 -3.9 -17.3 0.572 0.341 0.901
H17 2.7 -1.5 -7.7 -2.644 0.640 -1.685
H18 5.3 13.0 3.9 -2.645 1.675 -0.276
H19 19.7 2.0 -5.4 -3.818 0.392 -0.374
H20 25.4 -19.1 18.7 -1.180 -2.975 0.124
H21 35.6 10.1 -7.4 -2.856 -2.535 -0.124
H22 0.3 3.2 21.2 -1.645 -2.324 -1.446
H23 46.7 5.9 -6.1 -2.934 -0.796 2.279
H24 19.2 -21.4 18.2 -1.140 -1.044 2.600
H25 3.7 -32.2 -9.7 -1.811 0.604 2.444

# CC(=O)CCOC(=O)OCC(N)=O

Energy above the relaxed shape: 7.1 kcal/mol

atom Fx Fy Fz x y z
C1 16.6 39.1 -29.7 -0.955 2.429 0.607
C2 -61.2 8.4 -37.8 0.190 1.881 -0.207
O3 56.4 -22.1 32.2 1.154 1.397 0.270
C4 -11.5 39.1 19.1 0.021 1.824 -1.739
C5 -6.1 -1.4 -10.7 -0.731 0.616 -2.196
O6 0.0 -34.3 31.9 -0.001 -0.547 -1.873
C7 -29.7 47.6 -7.9 -0.321 -1.123 -0.674
O8 28.4 -17.9 -19.6 -1.243 -0.740 0.037
O9 1.7 -8.0 6.8 0.540 -2.077 -0.424
C10 13.3 -39.7 -0.9 0.263 -2.816 0.773
C11 7.4 -20.4 25.6 0.874 -2.267 2.049
N12 7.2 29.6 -12.7 1.607 -1.159 1.947
O13 -7.5 8.6 -27.0 0.765 -2.891 3.108
H14 -0.4 -5.8 21.1 -0.755 2.311 1.640
H15 0.0 -19.8 5.9 -1.030 3.525 0.370
H16 -12.6 -8.5 0.4 -1.870 1.981 0.280
H17 9.6 -12.1 3.7 -0.538 2.724 -2.086
H18 6.3 -1.4 -7.9 1.021 1.837 -2.138
H19 4.9 -1.6 -0.4 -1.752 0.575 -1.809
H20 -6.1 2.5 -4.4 -0.738 0.603 -3.278
H21 -10.5 30.6 8.2 0.692 -3.848 0.580
H22 -3.7 1.7 -2.5 -0.802 -2.917 0.940
H23 -1.1 -6.1 -1.4 1.909 -0.712 2.800
H24 -1.3 -8.1 8.1 1.598 -0.559 1.126

# C=CCC1=C[C@@H](Cl)C1

Energy above the relaxed shape: 246.4 kcal/mol

atom Fx Fy Fz x y z
C1 -27.7 -28.5 104.6 -0.104 1.001 2.625
C2 -169.5 -15.5 8.1 -0.633 1.028 1.459
C3 61.6 65.3 -140.9 -0.019 1.321 0.265
C4 65.1 44.0 39.0 0.011 0.157 -0.725
C5 52.2 -147.0 90.2 -0.309 0.086 -2.023
C6 -95.6 -90.0 -257.4 0.038 -1.448 -1.621
Cl7 -3.8 5.2 6.7 1.155 -2.269 -3.170
C8 -763.4 50.4 10.7 0.874 -1.296 -0.615
H9 16.8 12.3 2.1 0.941 0.970 2.815
H10 36.1 6.1 -29.9 -0.821 0.796 3.504
H11 92.3 20.2 4.3 -1.938 0.787 1.388
H12 28.8 -62.5 59.2 -0.529 2.297 -0.488
H13 -43.6 -11.6 -7.7 1.095 1.643 0.437
H14 -66.7 42.0 -60.4 -1.096 0.246 -2.601
H15 34.9 77.1 25.4 -0.713 -2.442 -1.797
H16 54.0 31.0 -58.7 0.158 -1.887 0.449
H17 728.6 1.2 204.6 1.588 -1.292 -0.378